**Reaction energies, calculated (gas phase, 298.15 K, from a machine-learned potential, ±3 kJ/mol)**

| reaction | type | ΔH (kJ/mol) | ΔG (kJ/mol) |
| --- | --- | --- | --- |
| CSC1CC(=O)N(SC)C1 + ClCl → CSC1CC(=O)N(SC)C1Cl + Cl | chlorination of a saturated carbon | -139 | -136 |
| CSC1CC(=O)N(SC)C1 + OO → CSN1CC(S(C)=O)CC1=O + O | oxidation of the sulfur atom with hydrogen peroxide | -220 | -213 |
| CSC1CC(=O)N([N+](=O)[O-])C1 + ClCl → CSC1(Cl)CC(=O)N([N+](=O)[O-])C1 + Cl | chlorination of a saturated carbon | -120 | -116 |
| CSC1CC(=O)N([N+](=O)[O-])C1 + ClCl → CSC1CN([N+](=O)[O-])C(=O)C1Cl + Cl | chlorination of a saturated carbon | -108 | -105 |
| CSC1CNC(=O)C1 + ClCl → CSC1(Cl)CNC(=O)C1 + Cl | chlorination of a saturated carbon | -124 | -120 |
| CSC1CNC(=O)C1 + OO → CS(=O)C1CNC(=O)C1 + O | oxidation of the sulfur atom with hydrogen peroxide | -221 | -212 |
| CSN1CC(Br)CC1=O + N → CSN1CC(N)CC1=O + Br | exchange of bromine for amino | 13 | 15 |
| CSN1CC(Br)CC1=O + ClCl → CSN1CC(Cl)(Br)CC1=O + Cl | chlorination of a saturated carbon | -110 | -107 |
| CSN1CC(C(=O)O)CC1=O + ClCl → CSN1CC(C(=O)O)C(Cl)C1=O + Cl | chlorination of a saturated carbon | -107 | -105 |
| CSN1CC(C(=O)O)CC1=O + ClCl → O=C(O)C1CC(=O)N(SCCl)C1 + Cl | chlorination of a saturated carbon | -116 | -111 |
| CSN1CC(C(C)(C)C)CC1=O + C → CC + CSN1CC(C(C)C)CC1=O | exchange of groups with methane | 15 | 10 |
| CSN1CC(C(C)(C)C)CC1=O + ClCl → CSN1CC(C(C)(C)CCl)CC1=O + Cl | chlorination of a saturated carbon | -119 | -115 |
| CSN1CC(C(C)C)CC1=O + ClCl → CSN1CC(C(C)(C)Cl)CC1=O + Cl | chlorination of a saturated carbon | -138 | -133 |
| CSN1CC(C(C)C)CC1=O + C → CC + CCC1CC(=O)N(SC)C1 | exchange of groups with methane | 19 | 14 |
| CSN1CC(C(F)(F)F)CC1=O + ClCl → O=C1CC(C(F)(F)F)CN1SCCl + Cl | chlorination of a saturated carbon | -115 | -110 |
| CSN1CC(C(F)(F)F)CC1=O + C → CSN1CC(C)CC1=O + FC(F)F | exchange of groups with methane | 32 | 24 |